**Computed isomers of C4H7N3O (isolated molecules, 298.15 K, machine-learned potential, ±0.8 kJ/mol)**

isomer,ΔH relative to the lowest isomer listed (kJ/mol)
C[C@H](N=[N+]=[N-])[C@H]1CO1,0
C[C@H](N=[N+]=[N-])[C@@H]1CO1,1